**Isomers of C6H7NO (calculated, isolated molecules, 298.15 K, ±0.8 kJ/mol)**

isomer,ΔH relative to the lowest isomer listed (kJ/mol)
CCC(=O)/C=C\C#N,7.1
CCC(=O)/C=C/C#N,0.0